Reaction energies, calculated (gas phase, 298.15 K, machine-learned potential, ±0.6 kcal/mol)

reaction,heat of reaction (kcal/mol)
CC(=O)CC(C)CS + O (water) → CC(CS)CC(C)(O)O,-4.3
CC(=O)CC(C)CS + ClCl (chlorine) → CC(=O)CC(CS)CCl + Cl (hydrogen chloride),-29.3
CC(=O)CC(C)CS + CO (methanol) → COC(C)(O)CC(C)CS,-6.7
CC(=O)CC(C)CS + C (methane) → CC(=O)CC(C)C + CS (methanethiol),4.2
CC(=O)CC(C)CS + [H][H] (hydrogen) → CC(O)CC(C)CS,-11.9
CC(=O)CC(C)CS + ClCl (chlorine) → CC(=O)CC(C)(Cl)CS + Cl (hydrogen chloride),-32.8
CC(=O)CC(C)CS + NO (hydroxylamine) → CC(CC(C)CS)=NO + O (water),-10.3
CC(=O)CC(C)CS + C (methane) → CC(C)=O (acetone) + CC(C)CS,3.2